**Reaction enthalpies from bond strengths, calculated (isolated molecules, 298.15 K, bond dissociation enthalpies in kcal/mol, machine-learned potential, ±0.5 kcal/mol)**

OCCC1CN1C1CO1 + chloromethane, CCl -> methane, C + OCCC1(Cl)CN1C1CO1: ΔH -4.8 kcal/mol
  broken: H-C in OCCC1CN1C1CO1 104.5, C-Cl in chloromethane, CCl 83.6
  formed: H-C in methane, C 104.7, C-Cl in OCCC1(Cl)CN1C1CO1 88.2

O=CC=NO + hydrogen, [H][H] -> water, O + N=CC=O: ΔH -41.4 kcal/mol
  broken: O-N in O=CC=NO 64.3, H-H in hydrogen, [H][H] 104.1
  formed: O-H in water, O 118.6, N-H in N=CC=O 91.2

Oc1cc(Br)n[nH]1 + methane, C -> COc1cc(Br)n[nH]1 + hydrogen, [H][H]: ΔH 21.7 kcal/mol
  broken: O-H in Oc1cc(Br)n[nH]1 77.5, C-H in methane, C 104.7
  formed: O-C in COc1cc(Br)n[nH]1 56.4, H-H in hydrogen, [H][H] 104.1

CC(=O)C(Br)CO + water, O -> CC(=O)C(O)CO + hydrogen bromide, Br: ΔH 3.2 kcal/mol
  broken: C-Br in CC(=O)C(Br)CO 63.0, O-H in water, O 118.6
  formed: C-O in CC(=O)C(O)CO 91.2, Br-H in hydrogen bromide, Br 87.2